Deprotonation enthalpies (computed, isolated molecules, 298.15 K, ±0.02 eV):

OC=Cc1ccccc1:

| ion formed | atom | deprotonation enthalpy (eV) |
| --- | --- | --- |
| [O-]C=Cc1ccccc1 | O | 14.818 |

OB(O)c1cocc1F:

| ion formed | atom | deprotonation enthalpy (eV) |
| --- | --- | --- |
| [O-]B(O)c1cocc1F | O | 15.295 |